## Reaction energies, computed (gas phase, 298.15 K, ±0.6 kcal/mol)

| reaction | reaction enthalpy (kcal/mol) | Gibbs energy of reaction (kcal/mol) |
| --- | --- | --- |
| CS(=O)(=O)NCC(N)=O + methane, C = acetamide, CC(N)=O + CNS(C)(=O)=O | 4.6 | 0.6 |
| CS(=O)(=O)NCC(N)=O + chlorine, ClCl = NC(=O)CNS(=O)(=O)CCl + hydrogen chloride, Cl | -23.5 | -23.0 |
| CS(=O)(=O)NCC(N)=O + water, O = CS(=O)(=O)NCC(=O)O + ammonia, N | 2.1 | 2.0 |
| CS(=O)(=O)NCC(N)=O + chlorine, ClCl = CS(=O)(=O)NC(Cl)C(N)=O + hydrogen chloride, Cl | -27.4 | -26.9 |
| CS(=O)(=O)NCC=O + methane, C = acetaldehyde, CC=O + CNS(C)(=O)=O | 3.3 | 0.7 |
| CS(=O)(=O)NCC=O + methanol, CO = COC(O)CNS(C)(=O)=O | -14.2 | -0.6 |
| CS(=O)(=O)NCC=O + chlorine, ClCl = CS(=O)(=O)NC(Cl)C=O + hydrogen chloride, Cl | -29.6 | -29.2 |
| CS(=O)(=O)NCC=O + hydrogen cyanide, C#N = CS(=O)(=O)NCC(O)C#N | -14.9 | -3.2 |
| CS(=O)(=O)NCCN + methane, C = ethylamine, CCN + CNS(C)(=O)=O | 6.8 | 4.3 |
| CS(=O)(=O)NCCN + methane, C = CCNS(C)(=O)=O + methylamine, CN | 6.6 | 4.3 |
| CS(=O)(=O)NCCN + chlorine, ClCl = NCCNS(=O)(=O)CCl + hydrogen chloride, Cl | -23.6 | -23.0 |
| CS(=O)(=O)NCCN + chlorine, ClCl = CS(=O)(=O)NC(Cl)CN + hydrogen chloride, Cl | -33.9 | -32.9 |
| CS(=O)(=O)NCCO + chlorine, ClCl = CS(=O)(=O)NC(Cl)CO + hydrogen chloride, Cl | -32.9 | -32.8 |
| CS(=O)(=O)NCCO + chlorine, ClCl = CS(=O)(=O)NCC(O)Cl + hydrogen chloride, Cl | -35.0 | -34.5 |
| CS(=O)(=O)NCCO + methane, C = ethanol, CCO + CNS(C)(=O)=O | 6.1 | 2.6 |
| CS(=O)(=O)NCCO + methane, C = CCNS(C)(=O)=O + methanol, CO | 7.0 | 3.9 |